Bonds broken and formed, calculated (isolated molecules, 298.15 K, bond dissociation enthalpies in kJ/mol, ±2 kJ/mol):

CC12NCC1CCS2 + N (ammonia) → CN (methylamine) + C1CC2CNC2S1; broken C-C in CC12NCC1CCS2 372.7, N-H in N (ammonia) 448.6; formed C-N in CN (methylamine) 352.4, C-H in C1CC2CNC2S1 404.4; ΔH 821.3 - 756.8 = 64.5 kJ/mol